## Enthalpies of isomers, calculated (gas phase, 298.15 K)

### C6H11N (±0.7 kJ/mol)

isomer: ΔH relative to the lowest isomer listed (kJ/mol)
C=CC[C@@H]1C[C@H]1N: 0
C=CC[C@@H]1C[C@@H]1N: 0

### C13H13FOS (±3 kJ/mol)

OC[C@@H](Cc1ccc(F)cc1)c1cccs1: 0
COc1ccc([C@@H](F)Cc2cccs2)cc1: 29

### C14H14ClN (±1.1 kJ/mol)

C=C[C@@H](C#CC)N/C=C/c1ccc(Cl)cc1: 0
C=C[C@@H](C#CC)N/C=C\c1ccc(Cl)cc1: 2

### C13H13NO2 (±1.1 kJ/mol)

C=C/C=C(/c1ccc([N+](=O)[O-])cc1)C1CC1: 0
C=C/C=C(\c1ccc([N+](=O)[O-])cc1)C1CC1: 4

### C5H10N2OS (±0.8 kJ/mol)

C[S@@](=O)C[C@H](C#N)CN: 3
C[S@@](=O)C[C@@H](C#N)CN: 0

### C15H25NO4 (±1.3 kJ/mol)

CO[C@@]12[C@@H](CCCC[C@@]1(C#N)OC)CCO[C@H]2CCO: 38
CO[C@@]12[C@H](CCCC[C@@]1(C#N)OC)CCO[C@H]2CCO: 0
CO[C@@]12[C@@H](CCCC[C@]1(C#N)OC)CCO[C@H]2CCO: 25
CO[C@@]12[C@H](CCCC[C@]1(C#N)OC)CCO[C@@H]2CCO: 11